Bonds broken and formed (computed, gas phase, 298.15 K, bond dissociation enthalpies in kJ/mol, ±2 kJ/mol)

COc1ccc(C(F)(F)F)s1 + C -> CC + Oc1ccc(C(F)(F)F)s1: ΔH -25.6 kJ/mol
  broken: C-O in COc1ccc(C(F)(F)F)s1 219.0, C-H in C 438.0
  formed: C-C in CC 376.5, O-H in Oc1ccc(C(F)(F)F)s1 306.1

C=CCN(C)C(=O)CC(N)=O + O -> NC(=O)O + C=CCN(C)C(C)=O: ΔH -12.4 kJ/mol
  broken: C-C in C=CCN(C)C(=O)CC(N)=O 361.8, O-H in O 496.4
  formed: C-O in NC(=O)O 457.1, C-H in C=CCN(C)C(C)=O 413.5

O=CC(Cc1ccccc1)c1ccc(F)cc1 + CCl -> CC=O + Fc1ccc(C(Cl)Cc2ccccc2)cc1: ΔH -11.3 kJ/mol
  broken: C-C in O=CC(Cc1ccccc1)c1ccc(F)cc1 302.2, C-Cl in CCl 349.7
  formed: C-C in CC=O 353.0, C-Cl in Fc1ccc(C(Cl)Cc2ccccc2)cc1 310.2